Electron affinities of radicals (calculated, isolated molecules, 298.15 K, from a machine-learned potential, ±0.5 kcal/mol)

radical	anion	electron affinity (kcal/mol)
N#C[CH]NC(=O)NCO	N#C[CH-]NC(=O)NCO	47.0
N#CC[N]C(=O)NCO	N#CC[N-]C(=O)NCO	80.3
N#CCNC(=O)[N]CO	N#CCNC(=O)[N-]CO	75.8
N#CCNC(=O)NC[O]	N#CCNC(=O)NC[O-]	75.6